Relaxed molecules: calculated positions (Å); atoms in no particular order

| atom | x (Å) | y (Å) | z (Å) |
| --- | --- | --- | --- |
| C1 | 0.988 | -0.445 | 1.868 |
| C2 | 0.676 | 0.019 | 3.164 |
| H3 | 1.805 | -1.078 | 1.570 |
| H4 | -1.617 | 1.328 | 1.624 |
| C5 | -0.805 | 1.067 | -1.096 |
| C6 | 0.066 | -1.200 | -2.455 |
| C7 | -0.568 | -0.167 | -3.148 |
| H8 | -1.114 | 1.966 | -0.580 |
| H9 | 1.046 | 0.312 | 5.104 |
| H10 | 2.312 | -0.364 | 4.272 |
| C11 | -0.179 | 0.035 | -0.389 |
| N12 | -0.925 | -0.350 | -5.709 |
| C13 | -1.004 | 0.969 | -2.464 |
| N14 | 1.310 | -0.312 | 4.356 |
| C15 | 0.030 | 0.127 | 1.052 |
| N16 | -0.760 | 0.866 | 1.862 |
| N17 | -0.391 | 0.808 | 3.163 |
| C18 | 0.254 | -1.097 | -1.087 |
| H19 | 0.398 | -2.077 | -2.990 |
| H20 | 0.723 | -1.907 | -0.546 |
| C21 | -0.765 | -0.268 | -4.565 |
| H22 | -1.483 | 1.770 | -3.008 |

Bonds of each atom but hydrogen, with their lengths:
C1: C2 1.411, H3 1.076, C15 1.382
C2: C1 1.411, N14 1.390, N17 1.327
C5: H8 1.082, C11 1.399, C13 1.386
C6: C7 1.396, C18 1.385, H19 1.080
C7: C6 1.396, C13 1.396, C21 1.434
C11: C5 1.399, C15 1.459, C18 1.399
N12: C21 1.158
C13: C5 1.386, C7 1.396, H22 1.080
N14: C2 1.390, H9 1.009, H10 1.007
C15: C1 1.382, C11 1.459, N16 1.351
N16: H4 1.002, C15 1.351, N17 1.354
N17: C2 1.327, N16 1.354
C18: C6 1.385, C11 1.399, H20 1.081
C21: C7 1.434, N12 1.158

Triple bond: N12#C21
Aromatic bonds: C1:C2, C1:C15, C2:N17, C5:C11, C5:C13, C6:C7, C6:C18, C7:C13, C11:C18, C15:N16, N16:N17

SMILES: N#Cc1ccc(-c2cc(N)n[nH]2)cc1

Atoms in the order of the SMILES: N12, C21, C7, C13, C5, C11, C15, C1, C2, N14, N17, N16, C18, C6


| atom | x (Å) | y (Å) | z (Å) |
| --- | --- | --- | --- |
| H1 | 0.936 | -2.313 | 2.923 |
| H2 | 1.802 | 0.709 | -0.285 |
| H3 | -1.773 | -1.124 | 1.936 |
| C4 | -1.148 | -1.709 | 2.600 |
| H5 | 1.915 | -0.973 | 1.155 |
| H6 | -0.856 | 2.913 | -3.458 |
| O7 | 1.872 | 2.214 | -2.383 |
| H8 | -0.980 | 1.276 | -1.391 |
| H9 | 1.526 | -0.378 | -2.493 |
| C10 | 0.911 | -0.661 | -1.648 |
| C11 | -1.655 | -1.995 | 3.944 |
| C12 | 0.850 | -0.951 | 1.357 |
| C13 | -0.132 | 3.422 | -2.821 |
| H14 | 0.423 | -2.546 | -2.429 |
| H15 | -0.164 | 2.256 | -0.189 |
| H16 | 0.501 | 4.059 | -3.429 |
| C17 | 0.005 | 1.588 | -1.038 |
| O18 | -1.699 | -2.998 | 2.932 |
| O19 | 0.118 | -0.106 | 0.582 |
| C20 | 0.704 | 2.390 | -2.113 |
| H21 | -0.945 | -2.181 | 4.740 |
| H22 | -0.696 | 4.019 | -2.105 |
| C23 | 0.309 | -1.848 | -1.613 |
| H24 | -0.298 | -2.153 | -0.772 |
| C25 | 0.294 | -1.686 | 2.321 |
| C26 | 0.798 | 0.380 | -0.572 |
| H27 | -2.618 | -1.605 | 4.247 |

Bonds of each atom but hydrogen, with their lengths:
C4: H3 1.083, C11 1.465, O18 1.441, C25 1.469
O7: C20 1.212
C10: H9 1.083, C23 1.331, C26 1.501
C11: C4 1.465, O18 1.426, H21 1.083, H27 1.082
C12: H5 1.084, O19 1.360, C25 1.334
C13: H6 1.090, H16 1.084, C20 1.505, H22 1.090
C17: H8 1.092, H15 1.093, C20 1.512, C26 1.518
O18: C4 1.441, C11 1.426
O19: C12 1.360, C26 1.425
C20: O7 1.212, C13 1.505, C17 1.512
C23: C10 1.331, H14 1.080, H24 1.081
C25: H1 1.081, C4 1.469, C12 1.334
C26: H2 1.095, C10 1.501, C17 1.518, O19 1.425

Double bonds: O7=C20, C10=C23, C12=C25

SMILES: C=C[C@@H](CC(C)=O)O/C=C\[C@@H]1CO1

Atoms in the order of the SMILES: C23, C10, C26, C17, C20, C13, O7, O19, C12, C25, C4, C11, O18